Bonds broken and formed, calculated (isolated molecules, 298.15 K, bond dissociation enthalpies in kJ/mol, machine-learned potential, ±2 kJ/mol)

COc1ccc(NC(C)=O)nn1 + C → COC + CC(=O)Nc1cccnn1; broken O-C in COc1ccc(NC(C)=O)nn1 440.3, C-H in C 438.0; formed O-C in COC 349.5, C-H in CC(=O)Nc1cccnn1 460.2; ΔH 878.3 - 809.7 = 68.6 kJ/mol